Conformers of CC(C)n1nc(CC(=O)c2nc[nH]n2)nc1O (computed, gas phase, atoms numbered as in the SMILES, hydrogens last, machine-learned potential, ±0.1 kcal/mol)

conformer	shape	relative energy (kcal/mol)
1	C1-C2-N4-N5 63°; N5-C6-C7-C8 -98°; C6-C7-C8-O9 6°; C7-C8-C10-N11 1°; N15-C16-O17-H29 -2°	0.00
2	C1-C2-N4-N5 57°; N5-C6-C7-C8 -19°; C6-C7-C8-O9 115°; C7-C8-C10-N11 -11°; N15-C16-O17-H29 -1°	0.26
3	C1-C2-N4-N5 -63°; N5-C6-C7-C8 -20°; C6-C7-C8-O9 111°; C7-C8-C10-N11 172°; N15-C16-O17-H29 0°	0.46
4	C1-C2-N4-N5 -61°; N5-C6-C7-C8 -148°; C6-C7-C8-O9 -120°; C7-C8-C10-N11 10°; N15-C16-O17-H29 1°	0.66